Geometry, computed (gas phase, Å, at the energy minimum)

Cc1cccc2nccc(O)c12, C10H9NO:

Rotational constants (GHz): 1.367, 1.103, 0.613

21
Cc1cccc2nccc(O)c12
H -0.635 -1.609 -2.295
H 0.822 -1.006 -3.091
H -1.316 0.228 3.749
C 0.985 1.093 -1.702
C 1.075 2.264 -0.922
C -0.672 -1.196 0.762
H 1.516 3.154 -1.347
H 0.653 3.147 0.989
O -0.798 -2.357 0.071
C -0.067 -0.078 0.122
N -0.421 1.205 2.198
C 0.384 -1.269 -2.131
H -1.228 -3.001 0.640
C -0.966 0.137 2.728
H 0.937 -2.109 -1.717
C 0.605 2.271 0.360
C -1.116 -1.086 2.056
H 1.364 1.106 -2.715
C 0.432 -0.071 -1.221
C 0.024 1.105 0.911
H -1.578 -1.929 2.554

Cc1ccccc1B(O)O, C7H9BO2:

Rotational constants (GHz): 2.191, 1.099, 0.753

19
Cc1ccccc1B(O)O
H -0.166 -0.939 -2.830
C 0.685 0.563 1.382
C 2.019 0.773 1.056
B -1.730 -0.101 0.921
H 3.483 0.646 -0.509
H -1.283 -1.556 -1.609
C -0.247 0.090 0.448
C 2.449 0.495 -0.233
H 2.710 1.147 1.798
C -0.730 -0.678 -1.936
C 1.542 0.023 -1.176
H -3.605 -0.138 0.480
H 1.884 -0.194 -2.180
H -1.287 -0.478 2.788
H 0.360 0.801 2.389
H -1.468 0.078 -2.197
O -2.053 -0.352 2.228
O -2.762 -0.003 0.039
C 0.199 -0.178 -0.862